**Bonds broken and formed (computed, isolated molecules, 298.15 K, bond dissociation enthalpies in kJ/mol, from a machine-learned potential, ±2 kJ/mol)**

C=CC=C(O)CSC + C (methane) -> C=CC=C(C)O + CSC (dimethyl sulfide): ΔH 22.9 kJ/mol
  broken: C-C in C=CC=C(O)CSC 408.1, C-H in C (methane) 438.0
  formed: C-C in C=CC=C(C)O 432.1, C-H in CSC (dimethyl sulfide) 391.1